## Calculated geometry (gas phase, Å, at the energy minimum)

33
C14H16O3
C 1.0081 1.9016 -1.2231
H 0.8737 2.9657 -1.0288
C 1.0659 -2.9081 1.9397
H 2.0140 -3.4196 2.0321
C -1.1403 2.0420 -2.7108
C -0.0780 -3.6207 1.5980
O 2.0849 1.5977 0.8973
C -0.2180 -0.8571 2.0497
C -1.3594 -1.5833 1.7070
H -1.2030 0.8939 2.7674
H -1.4317 3.0698 -2.5863
H 2.3397 0.9180 -2.2486
H 1.8870 -0.9799 2.4198
O 0.0038 0.1356 -2.5234
H -0.3896 2.4516 1.0712
C 0.9947 -1.5365 2.1633
H -2.6845 1.1386 -4.0861
H 2.8396 1.6520 0.3019
C -1.0573 -0.0915 -3.3453
H -0.0245 -4.6861 1.4250
C -0.2789 1.3791 0.8925
H 0.5536 0.9747 2.8325
C -0.0618 1.4468 -2.1455
C -1.7942 1.0342 -3.4925
H -2.3087 -1.0692 1.6180
H -1.1422 -1.0879 -3.7363
H -1.1274 1.0528 0.2873
H -2.1891 -3.5007 1.2230
C -1.2937 -2.9537 1.4834
H 1.1054 0.0808 -0.1098
C -0.2887 0.6347 2.2316
O 2.3051 1.7741 -1.8125
C 0.9957 1.1510 0.1081

Structure: O[C@@H](CCc1ccccc1)[C@@H](O)c1ccco1

19
C5H10ClFO2
C 1.0445 0.5715 0.2593
H 1.8929 0.8743 -1.6989
H -1.1868 -0.0157 1.6816
H 2.6970 -0.3246 0.7438
C 1.7505 1.4237 -0.7743
Cl 3.3724 1.8923 -0.1799
H 1.2016 2.3416 -0.9630
F -3.2055 0.1445 0.0765
H 0.5826 -1.3841 -1.1594
H -3.0138 -1.6006 1.0503
C -2.4716 -1.0173 0.3083
O -0.0913 -0.7442 -1.4123
C -1.0944 -0.6449 0.7942
H -0.5579 -1.5500 1.0853
H -2.4234 -1.5646 -0.6308
H 0.8763 1.1675 1.1622
H -0.8685 0.9413 -0.6307
C -0.2952 0.0827 -0.2785
O 1.7905 -0.5933 0.5663

Structure: O[C@@H](CCl)[C@@H](O)CCF

20
C5H8ClF3O3
H -2.0373 1.3634 1.9365
Cl -0.2948 2.9173 2.2268
H 0.6855 0.5511 1.2462
H -2.2529 2.8160 0.9304
O 1.4557 -1.4797 -0.1819
C 2.0238 -2.2572 -1.1138
O -1.9662 0.8955 -0.7616
C -0.0331 0.2054 0.4992
H -0.3497 2.0805 -0.4978
F 2.8529 -1.5748 -1.9079
H 1.4064 0.3836 -1.0919
H -2.3023 0.0876 -0.3576
C -0.9304 1.3606 0.0797
C 0.7135 -0.3536 -0.6883
O -0.8980 -0.7723 1.0559
C -1.5447 2.0710 1.2759
F 2.7108 -3.2029 -0.5010
F 1.1224 -2.8412 -1.9094
H 0.0203 -0.6848 -1.4594
H -0.3821 -1.5655 1.2198

Structure: O[C@@H](CCl)[C@@H](O)COC(F)(F)F

20
C5H8ClF3O3
H -2.2452 1.8261 -1.1970
C 3.0788 -0.5837 1.0268
C -0.0775 0.2970 -0.4517
O 2.1358 -0.0460 0.2430
H -1.7849 0.4928 0.8187
O 0.1274 1.6952 -0.4288
C -1.5508 0.0654 -0.1623
O -1.7444 -1.3330 -0.1648
Cl -4.1295 0.4505 -0.8670
H 0.6489 -1.4743 0.5357
C -2.4009 0.7536 -1.2092
H -2.6896 -1.4934 -0.0846
F 4.2563 -0.1505 0.6155
C 0.7793 -0.3966 0.5815
H -2.1981 0.3484 -2.1970
H 0.1602 -0.1162 -1.4379
H 1.0731 1.8513 -0.4909
H 0.5509 -0.0228 1.5794
F 3.0801 -1.9186 0.9792
F 2.9300 -0.2451 2.3114

Structure: O[C@H](CCl)[C@@H](O)COC(F)(F)F